# Calculated conformers (isolated molecules, atoms numbered as in the SMILES, hydrogens last, ±0.1 kcal/mol)

## NC(=O)[C@@H]1C[C@@H](C=O)CC[C@H]1F

| conformer | shape | relative energy (kcal/mol) |
| --- | --- | --- |
| 1 | H13-N1-C2-O3 8°; N1-C2-C4-C5 -121°; C5-C6-C7-O8 -3°; C2 on C4 equatorial; C7 on C6 axial; F12 on C11 equatorial | 0.00 |
| 2 | H13-N1-C2-O3 162°; N1-C2-C4-C5 -167°; C5-C6-C7-O8 133°; C2 on C4 equatorial; C7 on C6 axial; F12 on C11 equatorial | 0.17 |
| 3 | H13-N1-C2-O3 173°; N1-C2-C4-C5 -62°; C5-C6-C7-O8 -4°; C2 on C4 axial; C7 on C6 equatorial; F12 on C11 axial | 1.15 |
| 4 | H13-N1-C2-O3 -176°; N1-C2-C4-C5 -94°; C5-C6-C7-O8 -1°; C2 on C4 axial; C7 on C6 equatorial; F12 on C11 axial | 1.16 |
| 5 | H13-N1-C2-O3 8°; N1-C2-C4-C5 -65°; C5-C6-C7-O8 123°; C2 on C4 axial; C7 on C6 equatorial; F12 on C11 axial | 2.02 |

## NC(=O)[C@@H]1C[C@H](C=O)CC[C@H]1F

| conformer | shape | relative energy (kcal/mol) |
| --- | --- | --- |
| 1 | H13-N1-C2-O3 9°; N1-C2-C4-C5 -175°; C5-C6-C7-O8 -127°; C2 on C4 equatorial; C7 on C6 equatorial; F12 on C11 equatorial | 0.00 |
| 2 | H13-N1-C2-O3 11°; N1-C2-C4-C5 -163°; C5-C6-C7-O8 123°; C2 on C4 equatorial; C7 on C6 equatorial; F12 on C11 equatorial | 0.62 |
| 3 | H13-N1-C2-O3 163°; N1-C2-C4-C5 -126°; C5-C6-C7-O8 0°; C2 on C4 equatorial; C7 on C6 equatorial; F12 on C11 equatorial | 0.73 |
| 4 | H13-N1-C2-O3 -151°; N1-C2-C4-C5 -41°; C5-C6-C7-O8 23°; C2 on C4 axial; C7 on C6 axial; F12 on C11 axial; hydrogen bond N1-H···O8 2.25 Å | 2.09 |
| 5 | H13-N1-C2-O3 165°; N1-C2-C4-C5 -50°; C5-C6-C7-O8 -135°; C2 on C4 axial; C7 on C6 axial; F12 on C11 axial | 3.12 |